## Reaction enthalpies from bond strengths (computed, isolated molecules, 298.15 K, bond dissociation enthalpies in kJ/mol, from a machine-learned potential, ±3 kJ/mol)

CCCOC(=O)C(N)F + chloromethane, CCl -> methane, C + CCCOC(=O)C(N)(F)Cl; broken H-C in CCCOC(=O)C(N)F 370.5, C-Cl in chloromethane, CCl 349.7; formed H-C in methane, C 438.0, C-Cl in CCCOC(=O)C(N)(F)Cl 301.6; ΔH 720.2 - 739.6 = -19.4 kJ/mol

CCCNC(=O)c1cccc(-c2ccccc2)c1 + hydrogen peroxide, OO -> CCCNC(=O)O + Oc1cccc(-c2ccccc2)c1; broken C-C in CCCNC(=O)c1cccc(-c2ccccc2)c1 423.0, O-O in hydrogen peroxide, OO 209.5; formed C-O in CCCNC(=O)O 456.8, C-O in Oc1cccc(-c2ccccc2)c1 466.1; ΔH 632.5 - 922.9 = -290.4 kJ/mol